Reaction energies (computed, isolated molecules, 298.15 K, from a machine-learned potential, ±2 kJ/mol)

| reaction | type | ΔH (kJ/mol) | ΔG (kJ/mol) | log10 K |
| --- | --- | --- | --- | --- |
| N#CC1CCCC(O)C1 + methane (C) ⇌ hydrogen cyanide (C#N) + CC1CCCC(O)C1 | exchange of groups with methane | 40 | 38 | -6.7 |
| N#CC1CCCC(O)C1 + water (O) ⇌ NC(=O)C1CCCC(O)C1 | addition of water to the C≡N bond | -73 | -24 | 4.2 |
| N#CC1CCCC(O)C1 ⇌ N#CC1CC=CCC1 + water (O) | loss of water | 45 | -4 | 0.7 |
| N#CC1CCCC(O)C1 ⇌ N#CC1CCCC(=O)C1 + hydrogen ([H][H]) | loss of hydrogen from the alcohol | 69 | 31 | -5.5 |